Calculated tautomers (isolated molecules, 298.15 K, ±1.2 to 3 kJ/mol):

tautomer A,tautomer B,ΔH (A to B) (kJ/mol),ΔG (A to B) (kJ/mol),B at equilibrium (%)
COC=C(C)O,C=C(O)COC,12,15,<1
COCC(C)=O,C=C(O)COC,42,47,<1
CC(O)=CCC(=N)Oc1ccccc1,CC(=O)CCC(=N)Oc1ccccc1,-50,-48,>99
C=C(O)CCC(=N)Oc1ccccc1,CC(=O)CCC(=N)Oc1ccccc1,-56,-56,>99